**Acidities, calculated (gas phase, 298.15 K, machine-learned potential, ±0.02 eV)**

O=C(O)c1cncc(C2CC2)c1

ion formed: atom, deprotonation enthalpy (eV)
- O=C([O-])c1cncc(C2CC2)c1: O, 14.569

C=CC1(S(C)(=O)=O)C(Sc2nsc(SC)n2)CC1C(C)(C)C

- C=CC1(S([CH2-])(=O)=O)C(Sc2nsc(SC)n2)CC1C(C)(C)C: C, 15.656

CC(=O)OCNS(=O)(=O)CBr

- CC(=O)OC[N-]S(=O)(=O)CBr: N, 14.426
- CC(=O)OCNS(=O)(=O)[CH-]Br: C, 15.321
- [CH2-]C(=O)OCNS(=O)(=O)CBr: C, 15.346